## Electron affinities of radicals (computed, gas phase, 298.15 K, ±0.5 kcal/mol)

| radical | anion | electron affinity (kcal/mol) |
| --- | --- | --- |
| [NH]c1ccc(C=CB(O)O)cc1 | [NH-]c1ccc(C=CB(O)O)cc1 | 49.7 |
| Nc1ccc(C=CB([O])O)cc1 | Nc1ccc(C=CB([O-])O)cc1 | 74.1 |